## Calculated conformers (gas phase, atoms numbered as in the SMILES, hydrogens last, machine-learned potential, ±0.4 kJ/mol)

### CC(C)(C)[C@@H](O)c1ccc(C#N)cc1

conformer,shape,ΔE (kJ/mol)
1,C1-C2-C5-O6 178°; C2-C5-O6-H25 -177°; C2-C5-C7-C8 -87°,0.00
2,C1-C2-C5-O6 -61°; C2-C5-O6-H25 -60°; C2-C5-C7-C8 90°,3.15

### CO/C=C/[C@@H](O)c1ccc([N+](=O)[O-])cc1

conformer,shape,ΔE (kJ/mol)
1,C1-O2-C3-C4 0°; C3-C4-C5-O6 113°; C4-C5-O6-H22 -46°; C4-C5-C7-C8 63°; C9-C10-N11-O12 0°,0.00
2,C1-O2-C3-C4 0°; C3-C4-C5-O6 114°; C4-C5-O6-H22 -47°; C4-C5-C7-C8 56°; C9-C10-N11-O12 180°,0.15
3,C1-O2-C3-C4 1°; C3-C4-C5-O6 116°; C4-C5-O6-H22 177°; C4-C5-C7-C8 94°; C9-C10-N11-O12 -178°,5.70
4,C1-O2-C3-C4 2°; C3-C4-C5-O6 -11°; C4-C5-O6-H22 -59°; C4-C5-C7-C8 96°; C9-C10-N11-O12 0°,10.26
5,C1-O2-C3-C4 178°; C3-C4-C5-O6 115°; C4-C5-O6-H22 -44°; C4-C5-C7-C8 67°; C9-C10-N11-O12 0°,10.28

### C=C(C)[C@@H]1C(=O)OC[C@@H]1CF

conformer,shape,ΔE (kJ/mol)
1,C1-C2-C4-C5 12°; C8-C9-C10-F11 63°,0.00
2,C1-C2-C4-C5 -146°; C8-C9-C10-F11 66°,2.73
3,C1-C2-C4-C5 -136°; C8-C9-C10-F11 172°,7.07
4,C1-C2-C4-C5 14°; C8-C9-C10-F11 169°,7.39
5,C1-C2-C4-C5 153°; C8-C9-C10-F11 62°,10.20

### C=C(C)[C@@H]1C(=O)OC[C@H]1CF

conformer,shape,ΔE (kJ/mol)
1,C1-C2-C4-C5 -135°; C8-C9-C10-F11 59°,0.00
2,C1-C2-C4-C5 111°; C8-C9-C10-F11 -61°,3.54
3,C1-C2-C4-C5 13°; C8-C9-C10-F11 -63°,4.41
4,C1-C2-C4-C5 -122°; C8-C9-C10-F11 176°,7.95
5,C1-C2-C4-C5 15°; C8-C9-C10-F11 58°,10.57